# Computed bonds broken and formed (gas phase, 298.15 K, bond dissociation enthalpies in kJ/mol, ±2 kJ/mol)

Sc1ccc(C2CC2)o1 + ClCl → Sc1oc(C2CC2)cc1Cl + Cl: ΔH -108 kJ/mol
  broken: C-H in Sc1ccc(C2CC2)o1 502, Cl-Cl in ClCl 242
  formed: C-Cl in Sc1oc(C2CC2)cc1Cl 421, H-Cl in Cl 431

S=C=NCS + CCl → C + S=C=NC(S)Cl: ΔH -5 kJ/mol
  broken: H-C in S=C=NCS 361, C-Cl in CCl 350
  formed: H-C in C 438, C-Cl in S=C=NC(S)Cl 278

Cc1cc(C=NO)nc2noc(C#N)c12 + CCl → Cc1cc(C)c2c(C#N)onc2n1 + ON=CCl: ΔH 5 kJ/mol
  broken: C-C in Cc1cc(C=NO)nc2noc(C#N)c12 453, C-Cl in CCl 350
  formed: C-C in Cc1cc(C)c2c(C#N)onc2n1 422, C-Cl in ON=CCl 376

CS(=O)CC=S + Cl → O=S(CCl)CC=S + [H][H]: ΔH 82 kJ/mol
  broken: C-H in CS(=O)CC=S 425, Cl-H in Cl 431
  formed: C-Cl in O=S(CCl)CC=S 339, H-H in [H][H] 435